# Calculated isomers (isolated molecules, 298.15 K, ±1.1 kJ/mol)

## C12H17N3O

| isomer | ΔH relative to the lowest isomer listed (kJ/mol) |
| --- | --- |
| Cc1ccc(/N=N/[C@@H]2C[C@H](CCO)C2)cn1 | 0.0 |
| Cc1ccc(/N=N/[C@@H]2C[C@@H](CCO)C2)cn1 | 1.4 |

## C5H4ClNO2

| isomer | ΔH relative to the lowest isomer listed (kJ/mol) |
| --- | --- |
| N#C[C@H]1C[C@H](Cl)OC1=O | 0.0 |
| N#C[C@H]1C[C@@H](Cl)OC1=O | 6.7 |

## C14H17N7OS2

| isomer | ΔH relative to the lowest isomer listed (kJ/mol) |
| --- | --- |
| O/N=C/N1CCC[C@H]2CS[C@@H](/N=C\c3cnc4snnc4n3)C[C@H]21 | 28.6 |
| O/N=C/N1CCC[C@H]2CS[C@H](/N=C\c3cnc4snnc4n3)C[C@H]21 | 30.2 |
| O/N=C/N1CCC[C@H]2CS[C@H](/N=C/c3cnc4snnc4n3)C[C@H]21 | 0.0 |
| O/N=C\N1CCC[C@H]2CS[C@H](/N=C/c3cnc4snnc4n3)C[C@H]21 | 33.9 |